Tautomers, computed (gas phase, 298.15 K, ±1.7 kJ/mol)

tautomer A	tautomer B	ΔH (A to B) (kJ/mol)	ΔG (A to B) (kJ/mol)	B at equilibrium (%)
OC1=C(Cc2ccccc2)CO1	O=C1OCC1Cc1ccccc1	-131	-129	>99
OC1=C(F)CO1	O=C1OCC1F	-151	-146	>99